## Reaction thermochemistry, calculated (isolated molecules, 298.15 K, from a machine-learned potential, ±0.7 kcal/mol)

reaction: type; reaction enthalpy (kcal/mol)
- BCOc1ccccc1 + nitric acid, O[N+](=O)[O-] -> BCOc1ccc([N+](=O)[O-])cc1 + water, O: nitration of the aromatic ring with nitric acid; -31.7
- BCOc1ccccc1 + chlorine, ClCl -> BCOc1ccc(Cl)cc1 + hydrogen chloride, Cl: chlorination of the aromatic ring; -29.1